# Enthalpies of homolysis, calculated (isolated molecules, 298.15 K, ±0.02 eV)

## OB(O)CC=C[SiH3]

bond: radicals formed, enthalpy of homolysis (eV)
B-O: [OH] + O[B]CC=C[SiH3], 6.493
C-B: O[B]O + [CH2]C=C[SiH3], 3.896
C-C: [CH2]B(O)O + [CH]=C[SiH3], 4.135
C-Si: [CH]=CCB(O)O + [SiH3], 4.232
O-H: [O]B(O)CC=C[SiH3] + [H], 4.961
C-H: OB(O)[CH]C=C[SiH3] + [H], 3.627
C-H: OB(O)C[C]=C[SiH3] + [H], 4.541
C-H: OB(O)CC=[C][SiH3] + [H], 4.483
Si-H: OB(O)CC=C[SiH2] + [H], 3.917

## OC=CCC(F)(F)F

C-O: [OH] + [CH]=CCC(F)(F)F, 4.765
C-C: [CH]=CO + [CH2]C(F)(F)F, 4.551
C-C: [CH2]C=CO + F[C](F)F, 3.683
C-F: OC=CC[C](F)F + [F], 5.549
O-H: [O]C=CCC(F)(F)F + [H], 3.627
C-H: O[C]=CCC(F)(F)F + [H], 4.747
C-H: OC=[C]CC(F)(F)F + [H], 4.853
C-H: OC=C[CH]C(F)(F)F + [H], 3.743

## OC=CCCc1ccccc1

C-O: [OH] + [CH]=CCCc1ccccc1, 4.798
C-C: [CH]=CO + [CH2]Cc1ccccc1, 4.501
C-C: [CH2]C=CO + [CH2]c1ccccc1, 2.721
C-C: [CH2]CC=CO + [c]1ccccc1, 4.506
O-H: [O]C=CCCc1ccccc1 + [H], 3.621
C-H: O[C]=CCCc1ccccc1 + [H], 4.732
C-H: OC=[C]CCc1ccccc1 + [H], 4.817
C-H: OC=C[CH]Cc1ccccc1 + [H], 3.783
C-H: OC=CC[CH]c1ccccc1 + [H], 3.911
C-H: OC=CCCc1[c]cccc1 + [H], 4.896
C-H: OC=CCCc1c[c]ccc1 + [H], 4.883
C-H: OC=CCCc1cc[c]cc1 + [H], 4.901

## OCC=CBr

C-O: [OH] + [CH2]C=CBr, 3.359
C-C: [CH2]O + [CH]=CBr, 4.177
C-Br: [CH]=CCO + [Br], 3.474
O-H: [O]CC=CBr + [H], 4.560
C-H: O[CH]C=CBr + [H], 3.447
C-H: OC[C]=CBr + [H], 4.649
C-H: OCC=[C]Br + [H], 4.699

## OCC=CCCc1ccccc1

C-O: [OH] + [CH2]C=CCCc1ccccc1, 3.498
C-C: [CH2]O + [CH]=CCCc1ccccc1, 4.298
C-C: [CH]=CCO + [CH2]Cc1ccccc1, 4.463
C-C: [CH2]C=CCO + [CH2]c1ccccc1, 2.785
C-C: [CH2]CC=CCO + [c]1ccccc1, 4.521
O-H: [O]CC=CCCc1ccccc1 + [H], 4.621
C-H: O[CH]C=CCCc1ccccc1 + [H], 3.523
C-H: OC[C]=CCCc1ccccc1 + [H], 4.720
C-H: OCC=[C]CCc1ccccc1 + [H], 4.651
C-H: OCC=C[CH]Cc1ccccc1 + [H], 3.746
C-H: OCC=CC[CH]c1ccccc1 + [H], 3.889
C-H: OCC=CCCc1[c]cccc1 + [H], 4.878
C-H: OCC=CCCc1c[c]ccc1 + [H], 4.889
C-H: OCC=CCCc1cc[c]cc1 + [H], 4.909

## OCC=CCl

C-O: [OH] + [CH2]C=CCl, 3.353
C-C: [CH2]O + [CH]=CCl, 4.263
C-Cl: [CH]=CCO + [Cl], 4.114
O-H: [O]CC=CCl + [H], 4.571
C-H: O[CH]C=CCl + [H], 3.448
C-H: OC[C]=CCl + [H], 4.764
C-H: OCC=[C]Cl + [H], 4.718